**Bond dissociation enthalpies (calculated, gas phase, 298.15 K, machine-learned potential, ±2 kJ/mol)**

**NC(=O)N1CCCC1**

bond: radicals formed | bond dissociation enthalpy (kJ/mol)
- C-N: N[C]=O + C1CC[N]C1 | 371.7
- C-H: NC(=O)N1[CH]CCC1 + [H] | 380.4
- C-N: [NH2] + O=[C]N1CCCC1 | 402.7
- C-H: NC(=O)N1C[CH]CC1 + [H] | 413.4
- N-H: [NH]C(=O)N1CCCC1 + [H] | 449.0

**NC1CCN(C(=O)O)C1**

- C-N: [NH2] + O=C(O)N1C[CH]CC1 | 360.7
- C-H: N[C]1CCN(C(=O)O)C1 + [H] | 386.0
- C-H: NC1[CH]N(C(=O)O)CC1 + [H] | 388.6
- C-H: NC1C[CH]N(C(=O)O)C1 + [H] | 389.6
- C-N: NC1CC[N]C1 + O=[C]O | 403.6
- C-H: NC1[CH]CN(C(=O)O)C1 + [H] | 418.5
- N-H: [NH]C1CCN(C(=O)O)C1 + [H] | 424.6
- O-H: NC1CCN(C([O])=O)C1 + [H] | 455.5
- C-O: NC1CCN([C]=O)C1 + [OH] | 455.8

**NC1CCN(C(F)(F)F)C1**

- C-N: [NH2] + FC(F)(F)N1C[CH]CC1 | 353.7
- C-H: N[C]1CCN(C(F)(F)F)C1 + [H] | 381.3
- C-H: NC1C[CH]N(C(F)(F)F)C1 + [H] | 390.3
- C-H: NC1[CH]N(C(F)(F)F)CC1 + [H] | 394.2
- C-N: NC1CC[N]C1 + F[C](F)F | 395.1
- C-H: NC1[CH]CN(C(F)(F)F)C1 + [H] | 411.5
- N-H: [NH]C1CCN(C(F)(F)F)C1 + [H] | 421.5
- C-F: NC1CCN([C](F)F)C1 + [F] | 523.1

**NC1CCN(C=O)C1**

- C-N: [NH2] + O=CN1C[CH]CC1 | 359.9
- C-H: NC1[CH]N(C=O)CC1 + [H] | 384.8
- C-H: NC1C[CH]N(C=O)C1 + [H] | 385.3
- C-N: NC1CC[N]C1 + [CH]=O | 386.0
- C-H: N[C]1CCN(C=O)C1 + [H] | 386.9
- C-H: NC1CCN([C]=O)C1 + [H] | 393.0
- C-H: NC1[CH]CN(C=O)C1 + [H] | 416.8
- N-H: [NH]C1CCN(C=O)C1 + [H] | 423.5